**Bonds broken and formed (computed, gas phase, 298.15 K, bond dissociation enthalpies in kJ/mol, machine-learned potential, ±3 kJ/mol)**

O=C(NCF)c1cccc(Cc2ccccc2)c1 + F (hydrogen fluoride) -> O=C(NCF)c1cccc(F)c1 + Cc1ccccc1 (toluene); broken C-C in O=C(NCF)c1cccc(Cc2ccccc2)c1 383, F-H in F (hydrogen fluoride) 570; formed C-F in O=C(NCF)c1cccc(F)c1 528, C-H in Cc1ccccc1 (toluene) 375; ΔH 953 - 903 = 50 kJ/mol